# Geometry and vibrations (computed, isolated molecules, Å, at the energy minimum)

## CC(=O)NC/C(O)=C\N(C)C, C7H14N2O2

25
CC(=O)NC/C(O)=C\N(C)C
H 0.5418 -0.8540 1.9848
C 2.7270 0.2654 0.9969
C -2.2203 0.8506 -1.6893
C -1.0435 -1.0099 -0.8158
C 0.0629 -1.1004 -0.0700
H 4.4007 1.2955 1.7809
H -1.1783 -1.6936 -1.6546
O 1.0013 -2.0373 -0.3544
C 3.7913 1.3224 0.8805
H 1.7771 -1.8741 0.2103
C -3.3295 -0.7087 -0.2639
H -2.5127 0.3155 -2.6048
H -1.2811 1.3652 -1.8799
H 3.3859 2.3229 0.7497
H -4.0878 0.0416 -0.0418
C 0.3229 -0.2264 1.1195
H -2.9890 1.5896 -1.4642
H -0.5651 0.3664 1.3127
H -3.6818 -1.3175 -1.1096
H -3.2125 -1.3572 0.6012
H 1.2603 1.6514 0.7471
N -2.0631 -0.0482 -0.5532
H 4.4320 1.0766 0.0373
N 1.4478 0.6846 0.9360
O 3.0137 -0.9204 1.1445

Vibrational wavenumbers, cm⁻¹: 28, 57, 64, 89, 114, 140, 188, 243, 250, 275, 287, 348, 382, 432, 437, 472, 476, 547, 596, 632, 695, 722, 842, 854, 898, 929, 1002, 1043, 1058, 1064, 1086, 1104, 1121, 1193, 1232, 1255, 1291, 1307, 1327, 1333, 1391, 1410, 1438, 1456, 1472, 1480, 1480, 1490, 1494, 1503, 1504, 1519, 1565, 1708, 1766, 2953, 2957, 3058, 3060, 3074, 3076, 3083, 3125, 3130, 3146, 3150, 3155, 3567, 3666
Zero-point energy: 134.8 kcal/mol
Entropy at 298.15 K (vibrations below 60 cm^-1 counted as 60): 470.4 J/(mol K)
Rotational constants (GHz): 2.292, 0.524, 0.475

## CP(C)[C@@H]1CC[C@@H](NC(=O)CF)N[C@@H]2CCCC[C@@H]12, C14H26FN2OP

45
CP(C)[C@@H]1CC[C@@H](NC(=O)CF)N[C@@H]2CCCC[C@@H]12
C 0.0751 1.9594 4.8878
C 0.9441 1.5232 3.7269
H -2.0065 0.8826 -3.7400
H -1.0989 -2.1860 -2.0669
C -0.9520 -2.9586 1.2861
P 0.1268 -0.2903 -3.3806
C 0.2186 -2.0390 1.5923
H -0.7293 -0.1816 1.1292
C 1.2394 1.4382 1.2946
H -1.0746 0.6439 -1.4774
N 1.3828 0.0209 1.1214
H 1.0148 -1.4986 -0.9728
H -0.5250 2.0609 0.2379
H 0.2010 2.0927 -4.0840
C -0.0507 0.2615 -1.5859
H 0.8024 2.1818 -2.0085
H -1.6568 -0.2865 -5.0273
H 0.7746 0.9590 -5.3153
H -2.2546 -0.8517 -3.4675
H -2.0272 -1.4422 -0.7731
H -1.8849 -2.4794 1.5989
C 0.7901 1.1894 -4.2496
H -0.1134 -3.8016 -0.5009
H 1.9316 1.0827 -1.2375
H -0.8620 -3.8826 1.8588
N 0.4884 1.8228 2.4995
C -1.6164 -0.1150 -3.9516
H -0.2095 1.0822 5.4643
H 1.8429 -0.3545 1.9404
H 2.2474 1.8354 1.4181
H 0.6433 2.6424 5.5152
C -1.0101 -3.2497 -0.2053
H 0.8431 3.1412 0.0764
C 0.8931 1.4200 -1.2369
H 1.1558 -2.5464 1.3394
H -1.8667 -3.8828 -0.4416
H 0.2602 -1.8038 2.6588
H -0.3953 2.2975 2.4266
F -1.0775 2.6028 4.4620
C -1.0840 -1.9537 -1.0007
C 0.5603 2.0880 0.0974
C 0.0766 -0.9990 -0.7028
C 0.1703 -0.7304 0.8078
O 1.9881 0.9300 3.9529
H 1.8244 1.3750 -3.9661

Vibrational wavenumbers, cm⁻¹: 30, 32, 44, 48, 87, 116, 122, 125, 155, 176, 181, 199, 211, 242, 254, 265, 280, 295, 304, 331, 352, 382, 393, 422, 438, 470, 484, 485, 512, 517, 552, 599, 642, 685, 690, 717, 760, 775, 798, 825, 834, 864, 876, 883, 904, 922, 932, 948, 967, 971, 985, 1002, 1026, 1041, 1050, 1068, 1076, 1089, 1093, 1112, 1122, 1126, 1133, 1171, 1191, 1199, 1236, 1246, 1260, 1262, 1281, 1289, 1296, 1313, 1321, 1325, 1332, 1339, 1358, 1369, 1373, 1376, 1380, 1388, 1390, 1395, 1402, 1410, 1418, 1466, 1470, 1477, 1482, 1486, 1490, 1491, 1492, 1495, 1497, 1507, 1520, 1561, 1740, 2941, 2978, 2994, 3010, 3013, 3016, 3018, 3022, 3024, 3025, 3050, 3062, 3064, 3071, 3075, 3080, 3083, 3086, 3105, 3107, 3111, 3130, 3132, 3147, 3537, 3630
Zero-point energy: 248.8 kcal/mol
Entropy at 298.15 K (vibrations below 60 cm^-1 counted as 60): 605.8 J/(mol K)
Rotational constants (GHz): 0.516, 0.192, 0.159

## CP(C)[C@@H]1CC[C@@H](NC(=O)CF)N[C@H]2CCCC[C@H]21, C14H26FN2OP

45
CP(C)[C@@H]1CC[C@@H](NC(=O)CF)N[C@H]2CCCC[C@H]21
H 3.9510 1.1519 -1.7303
C 1.6528 -0.6754 0.9649
C -0.4649 -1.9839 5.0665
H -3.0328 -1.4283 -0.0217
C 1.7736 -0.4346 -0.5402
O -1.4886 -2.6416 3.0379
H 2.8358 -0.3034 -0.7524
H -4.3987 0.6069 -0.4850
H 1.4673 -1.3269 -1.0912
F 0.5920 -1.1945 5.4921
C -3.3284 0.7062 -0.2991
H -1.0387 2.1729 0.1333
H -2.9385 1.6404 -2.1952
H 3.3590 2.7899 -1.3832
H 1.1473 1.5830 -0.2785
C -0.5842 -2.0074 3.5580
N -0.8089 -0.3914 1.0290
C -2.7360 1.8326 -1.1367
C 1.0090 0.7973 -1.0308
H 0.9851 -0.7383 3.4053
H 1.8391 0.2698 1.4851
H -0.7073 0.3548 -2.2708
H -1.3865 -1.5879 5.4864
C -1.2322 1.9247 -0.9143
H 1.0730 -0.4753 -3.8131
H -3.2089 0.9437 0.7612
H -0.3066 -2.9996 5.4218
C 0.3178 -1.2225 1.4361
C 3.3800 1.9927 -2.1259
H 0.1919 -2.2467 1.0576
C -0.5139 0.6100 -1.2189
N 0.3481 -1.3136 2.8811
H -3.2105 2.7835 -0.8904
C -1.1153 -0.5380 -0.4009
H -0.6964 -1.4856 -0.7669
H 2.4304 0.3590 -4.5587
H 2.4229 -1.3833 1.2810
H -1.6079 -0.7355 1.5509
C 2.0047 0.0508 -3.6045
C -2.6263 -0.6084 -0.6187
H 2.6990 -0.6344 -3.1173
H 3.8966 2.3734 -3.0068
H -2.8067 -0.8592 -1.6677
P 1.6604 1.5546 -2.6026
H -0.7987 2.7176 -1.5265

Vibrational wavenumbers, cm⁻¹: 30, 38, 48, 62, 77, 114, 116, 134, 154, 162, 176, 187, 194, 220, 227, 276, 282, 286, 300, 317, 338, 388, 402, 428, 468, 477, 493, 498, 512, 526, 564, 619, 668, 684, 693, 725, 752, 787, 815, 822, 843, 862, 877, 883, 910, 923, 932, 943, 958, 970, 980, 1006, 1021, 1041, 1057, 1067, 1082, 1089, 1104, 1105, 1128, 1132, 1151, 1179, 1192, 1202, 1216, 1253, 1263, 1276, 1284, 1290, 1296, 1314, 1320, 1329, 1336, 1345, 1360, 1366, 1371, 1381, 1385, 1390, 1390, 1394, 1400, 1417, 1430, 1464, 1470, 1478, 1482, 1484, 1486, 1488, 1491, 1495, 1499, 1505, 1529, 1570, 1744, 2958, 2968, 2971, 3002, 3014, 3015, 3023, 3025, 3027, 3028, 3030, 3038, 3067, 3069, 3074, 3078, 3079, 3083, 3087, 3110, 3114, 3121, 3121, 3148, 3496, 3633
Zero-point energy: 248.8 kcal/mol
Entropy at 298.15 K (vibrations below 60 cm^-1 counted as 60): 609.3 J/(mol K)
Rotational constants (GHz): 0.489, 0.193, 0.156

## O/N=C(/CBr)c1cccs1, C6H6BrNOS

16
O/N=C(/CBr)c1cccs1
H -2.3769 0.3302 0.6115
S 2.0249 0.2543 -0.0556
H 0.8201 2.8296 -2.2297
C 0.3166 0.0182 0.0583
C 1.1858 -1.6240 1.4673
O 0.8421 2.0918 -1.6158
H 1.1666 -2.4551 2.1540
C -0.6873 0.8075 -0.6394
C -2.1329 0.4941 -0.4324
H -0.9706 -1.3705 1.1132
C 2.3343 -1.0242 1.0258
C 0.0326 -1.0286 0.9120
N -0.5070 1.8022 -1.4380
H 3.3500 -1.2723 1.2852
Br -2.6577 -1.1393 -1.3649
H -2.7407 1.2861 -0.8514

Vibrational wavenumbers, cm⁻¹: 46, 71, 105, 178, 207, 282, 314, 350, 400, 466, 508, 562, 595, 651, 688, 712, 724, 767, 849, 873, 891, 923, 1009, 1046, 1095, 1105, 1162, 1249, 1262, 1334, 1371, 1402, 1461, 1480, 1550, 1661, 3118, 3194, 3219, 3231, 3250, 3837
Zero-point energy: 70.3 kcal/mol
Entropy at 298.15 K (vibrations below 60 cm^-1 counted as 60): 417.7 J/(mol K)
Rotational constants (GHz): 1.328, 0.520, 0.397